Conformers, computed (isolated molecules, atoms numbered as in the SMILES, hydrogens last, machine-learned potential, ±0.004 eV)

**N[C@H]1[C@@H](C=O)CC[C@H]2CNC[C@]21Br**

conformer	shape	ΔE (eV)
1	H14-N1-C2-C3 63°; C2-C3-C4-O5 138°; N1 on C2 equatorial; C4 on C3 axial; C9 on C8 equatorial; C11 on C12 axial; Br13 on C12 equatorial	0.000
2	H14-N1-C2-C3 -173°; C2-C3-C4-O5 137°; N1 on C2 axial; C4 on C3 equatorial; C9 on C8 axial; C11 on C12 equatorial; Br13 on C12 axial	0.023
3	H14-N1-C2-C3 165°; C2-C3-C4-O5 135°; N1 on C2 equatorial; C4 on C3 axial; C9 on C8 equatorial; C11 on C12 axial; Br13 on C12 equatorial	0.024
4	H14-N1-C2-C3 60°; C2-C3-C4-O5 6°; hydrogen bond N1-H···O5 2.28 Å	0.050

**N[C@H]1[C@@H](C=O)CC[C@@H]2CNC[C@]21Br**

conformer	shape	ΔE (eV)
1	H14-N1-C2-C3 -45°; C2-C3-C4-O5 -8°; N1 on C2 axial; C4 on C3 equatorial; C9 on C8 equatorial; C11 on C12 equatorial; Br13 on C12 axial	0.000
2	H14-N1-C2-C3 175°; C2-C3-C4-O5 -1°; N1 on C2 axial; C4 on C3 equatorial; C9 on C8 equatorial; C11 on C12 equatorial; Br13 on C12 axial; hydrogen bond N1-H···O5 2.19 Å	0.029
3	H14-N1-C2-C3 -67°; C2-C3-C4-O5 16°; hydrogen bond N1-H···O5 2.19 Å	0.263
4	H14-N1-C2-C3 56°; C2-C3-C4-O5 134°	0.334

**N[C@H]1[C@H](CC(=O)[C@H]2CCCc3ccnnc32)CCN[C@H]1CO**

conformer	shape	ΔE (eV)
1	H23-N1-C2-C3 -72°; C2-C3-C4-C5 69°; C3-C4-C5-O6 31°; C4-C5-C7-C8 -68°; N19-C20-C21-O22 53°; N1 on C2 axial; C4 on C3 axial; C21 on C20 equatorial; hydrogen bond O22-H···N19 2.28 Å	0.000
2	H23-N1-C2-C3 -66°; C2-C3-C4-C5 66°; C3-C4-C5-O6 -81°; C4-C5-C7-C8 -178°; N19-C20-C21-O22 51°; N1 on C2 axial; C4 on C3 axial; C21 on C20 equatorial; hydrogen bond O22-H···N19 2.24 Å	0.022
3	H23-N1-C2-C3 -43°; C2-C3-C4-C5 171°; C3-C4-C5-O6 -31°; C4-C5-C7-C8 -86°; N19-C20-C21-O22 -55°; N1 on C2 equatorial; C4 on C3 equatorial; C21 on C20 axial	0.049
4	H23-N1-C2-C3 -34°; C2-C3-C4-C5 88°; C3-C4-C5-O6 3°; C4-C5-C7-C8 132°; N19-C20-C21-O22 -55°; N1 on C2 equatorial; C4 on C3 equatorial; C21 on C20 axial	0.050
5	H23-N1-C2-C3 -172°; C2-C3-C4-C5 77°; C3-C4-C5-O6 -4°; C4-C5-C7-C8 150°; N19-C20-C21-O22 52°; N1 on C2 axial; C4 on C3 axial; C21 on C20 equatorial; hydrogen bond N1-H···O22 2.17 Å; hydrogen bond O22-H···N19 2.20 Å	0.055

**N[C@H]1[C@@H](CC(=O)[C@H]2CCCc3ccnnc32)CCN[C@H]1CO**

conformer	shape	ΔE (eV)
1	H23-N1-C2-C3 80°; C2-C3-C4-C5 -53°; C3-C4-C5-O6 71°; C4-C5-C7-C8 -80°; N19-C20-C21-O22 51°; N1 on C2 axial; C4 on C3 equatorial; C21 on C20 equatorial; hydrogen bond N1-H···O22 2.19 Å	0.000
2	H23-N1-C2-C3 168°; C2-C3-C4-C5 -65°; C3-C4-C5-O6 -25°; C4-C5-C7-C8 -90°; N19-C20-C21-O22 -56°; N1 on C2 axial; C4 on C3 equatorial; C21 on C20 equatorial; hydrogen bond O22-H···N19 2.21 Å	0.004
3	H23-N1-C2-C3 -61°; C2-C3-C4-C5 -167°; C3-C4-C5-O6 -104°; C4-C5-C7-C8 115°; N19-C20-C21-O22 165°; N1 on C2 axial; C4 on C3 equatorial; C21 on C20 equatorial; hydrogen bond O22-H···N1 2.26 Å	0.031
4	H23-N1-C2-C3 65°; C2-C3-C4-C5 -50°; C3-C4-C5-O6 94°; C4-C5-C7-C8 153°; N19-C20-C21-O22 56°; N1 on C2 axial; C4 on C3 equatorial; C21 on C20 equatorial; hydrogen bond O22-H···N1 1.95 Å	0.056
5	H23-N1-C2-C3 -85°; C2-C3-C4-C5 -74°; C3-C4-C5-O6 7°; C4-C5-C7-C8 -49°; N19-C20-C21-O22 -61°; N1 on C2 axial; C4 on C3 equatorial; C21 on C20 equatorial	0.120